Calculated heats of reaction (gas phase, 298.15 K, ±1.8 to 5 kJ/mol):

reaction,type,heat of reaction (kJ/mol),Gibbs energy of reaction (kJ/mol),log10 K
FC(F)(F)c1cccc(C2CC2)n1 + [H][H] = CCCc1cccc(C(F)(F)F)n1,opening of the three-membered ring with hydrogen,-142.1,-109.6,19.2
FC(F)(F)c1cccc(C2CC2)n1 + [H][H] = CC(C)c1cccc(C(F)(F)F)n1,opening of the three-membered ring with hydrogen,-147.8,-115.0,20.1
FC(F)(F)c1cccc(C2CC2)n1 + ClCl = FC(F)(F)c1cccc(C2(Cl)CC2)n1 + Cl,chlorination of a saturated carbon,-116.5,-112.1,19.6
FC(F)(F)c1cccc(C2CC2)n1 + ClCl = FC(F)(F)c1nc(C2CC2)ccc1Cl + Cl,chlorination of the aromatic ring,-102.2,-99.4,17.4
FC(F)(F)c1cccc(C2CC2)n1 + ClCl = FC(F)(F)c1cccc(C2CC2Cl)n1 + Cl,chlorination of a saturated carbon,-116.9,-114.4,20.0
FC(F)(F)c1cccc(C2CC2)n1 + O[N+](=O)[O-] = O=[N+]([O-])c1ccc(C(F)(F)F)nc1C1CC1 + O,nitration of the aromatic ring with nitric acid,-100.5,-94.6,16.6
FC(F)(F)c1cccc(C2CC2)n1 + O[N+](=O)[O-] = O=[N+]([O-])c1ccc(C2CC2)nc1C(F)(F)F + O,nitration of the aromatic ring with nitric acid,-85.2,-78.2,13.7
FC(F)(F)c1cccc(C2CC2)n1 + ClCl = FC(F)(F)c1cc(Cl)cc(C2CC2)n1 + Cl,chlorination of the aromatic ring,-120.1,-117.9,20.7
CC(=O)CC=Cc1cccc(-c2ccccc2)c1 + ClCl = CC(=O)CC=Cc1cccc(-c2ccccc2)c1Cl + Cl,chlorination of the aromatic ring,-113.8,-111.1,19.5
CC(=O)CC=Cc1cccc(-c2ccccc2)c1 + O[N+](=O)[O-] = CC(=O)CC=Cc1cc(-c2ccccc2)ccc1[N+](=O)[O-] + O,nitration of the aromatic ring with nitric acid,-117.7,-111.3,19.5
CC(=O)CC=Cc1cccc(-c2ccccc2)c1 + ClCl = CC(=O)C(Cl)C=Cc1cccc(-c2ccccc2)c1 + Cl,chlorination of a saturated carbon,-116.3,-113.8,19.9
CC(=O)CC=Cc1cccc(-c2ccccc2)c1 + O = CC(O)(O)CC=Cc1cccc(-c2ccccc2)c1,hydration of the carbonyl group,-31.7,19.9,-3.5
CC(=O)CC=Cc1cccc(-c2ccccc2)c1 + O = CC(=O)CCC(O)c1cccc(-c2ccccc2)c1,addition of water to the C=C bond,-41.0,10.1,-1.8
CC(=O)CC=Cc1cccc(-c2ccccc2)c1 + Cl = CC(=O)CCC(Cl)c1cccc(-c2ccccc2)c1,addition of hydrogen chloride to the C=C bond,-60.0,-11.9,2.1
CC(=O)CC=Cc1cccc(-c2ccccc2)c1 + ClCl = O=C(CCl)CC=Cc1cccc(-c2ccccc2)c1 + Cl,chlorination of a saturated carbon,-105.6,-101.1,17.7
CC(=O)CC=Cc1cccc(-c2ccccc2)c1 + Br = CC(=O)CC(Br)Cc1cccc(-c2ccccc2)c1,addition of hydrogen bromide to the C=C bond,-70.6,-19.8,3.5
O=[N+]([O-])c1cccc(CNc2nncc3ncncc23)c1 + O[N+](=O)[O-] = O=[N+]([O-])c1ccc([N+](=O)[O-])c(CNc2nncc3ncncc23)c1 + O,nitration of the aromatic ring with nitric acid,-115.3,-106.7,18.7
O=[N+]([O-])c1cccc(CNc2nncc3ncncc23)c1 + ClCl = O=[N+]([O-])c1cc(CNc2nncc3ncncc23)ccc1Cl + Cl,chlorination of the aromatic ring,-92.6,-90.0,15.8
O=[N+]([O-])c1cccc(CNc2nncc3ncncc23)c1 + C = CNc1nncc2ncncc12 + Cc1cccc([N+](=O)[O-])c1,exchange of groups with methane,16.1,-2.3,0.4
O=[N+]([O-])c1cccc(CNc2nncc3ncncc23)c1 + 3 [H][H] = Nc1cccc(CNc2nncc3ncncc23)c1 + 2 O,reduction of the nitro group with hydrogen,-459.6,-446.9,78.3
O=[N+]([O-])c1cccc(CNc2nncc3ncncc23)c1 + ClCl = O=[N+]([O-])c1cccc(C(Cl)Nc2nncc3ncncc23)c1 + Cl,chlorination of a saturated carbon,-119.3,-117.1,20.5
O=[N+]([O-])c1cccc(CNc2nncc3ncncc23)c1 + ClCl = O=[N+]([O-])c1ccc(Cl)c(CNc2nncc3ncncc23)c1 + Cl,chlorination of the aromatic ring,-123.9,-119.8,21.0
O=[N+]([O-])c1cccc(CNc2nncc3ncncc23)c1 + O[N+](=O)[O-] = O=[N+]([O-])c1cccc(CNc2nncc3nc([N+](=O)[O-])ncc23)c1 + O,nitration of the aromatic ring with nitric acid,-92.1,-87.9,15.4
N#CCC#N + O = N#CCC(N)=O,addition of water to the C≡N bond,-102.3,-57.7,10.1
N#CCC#N + ClCl = N#CC(Cl)C#N + Cl,chlorination of a saturated carbon,-71.8,-72.1,12.6
N#CCC#N + C = C#N + CCC#N,exchange of groups with methane,2.3,-0.6,0.1
N#CCC#N + C = 2 CC#N,exchange of groups with methane,-34.1,-36.9,6.5
OCc1coc(C2CC2)n1 + O[N+](=O)[O-] = O=[N+]([O-])c1oc(C2CC2)nc1CO + O,nitration of the aromatic ring with nitric acid,-103.9,-95.6,16.7
OCc1coc(C2CC2)n1 + ClCl = OCc1coc(C2CC2Cl)n1 + Cl,chlorination of a saturated carbon,-114.4,-112.4,19.7
OCc1coc(C2CC2)n1 = O=Cc1coc(C2CC2)n1 + [H][H],loss of hydrogen from the alcohol,68.7,33.4,-5.8
OCc1coc(C2CC2)n1 + [H][H] = CCCc1nc(CO)co1,opening of the three-membered ring with hydrogen,-149.1,-116.5,20.4
OCc1coc(C2CC2)n1 + ClCl = OCc1nc(C2CC2)oc1Cl + Cl,chlorination of the aromatic ring,-106.9,-105.0,18.4
OCc1coc(C2CC2)n1 + [H][H] = CC(C)c1nc(CO)co1,opening of the three-membered ring with hydrogen,-154.0,-120.6,21.1
OCc1coc(C2CC2)n1 + C = CO + Cc1coc(C2CC2)n1,exchange of groups with methane,19.2,10.9,-1.9
OCc1coc(C2CC2)n1 + ClCl = OCc1coc(C2(Cl)CC2)n1 + Cl,chlorination of a saturated carbon,-105.6,-102.0,17.9